Calculated conformers (gas phase, atoms numbered as in the SMILES, hydrogens last, machine-learned potential, ±0.004 eV)

OCC[C@@H]1[C@H](C(F)F)S[C@@H](C(F)(F)F)[C@@]1(Cl)Sc1ccon1

conformer,shape,energy above the lowest (eV)
1,H23-O1-C2-C3 63°; O1-C2-C3-C4 180°; C2-C3-C4-C5 -77°; C4-C5-C6-F7 -174°; S9-C10-C11-F12 -171°,0.000
2,H23-O1-C2-C3 169°; O1-C2-C3-C4 -63°; C2-C3-C4-C5 -95°; C4-C5-C6-F7 -177°; S9-C10-C11-F12 -180°,0.016
3,H23-O1-C2-C3 -168°; O1-C2-C3-C4 66°; C2-C3-C4-C5 -111°; C4-C5-C6-F7 -167°; S9-C10-C11-F12 -63°,0.064
4,H23-O1-C2-C3 -166°; O1-C2-C3-C4 66°; C2-C3-C4-C5 -111°; C4-C5-C6-F7 78°; S9-C10-C11-F12 -63°,0.067
5,H23-O1-C2-C3 -178°; O1-C2-C3-C4 -174°; C2-C3-C4-C5 82°; C4-C5-C6-F7 -177°; S9-C10-C11-F12 66°,0.095

CC(=O)N[C@@H]1CC[C@@H]2CSCC[C@]2(C(=O)Oc2nnon2)C1

conformer,shape,energy above the lowest (eV)
1,C1-C2-N4-C5 -179°; C2-N4-C5-C6 -163°; C12-C13-C14-O15 103°; C13-C14-O16-C17 -172°; C14-O16-C17-N18 67°,0.000
2,C1-C2-N4-C5 178°; C2-N4-C5-C6 -162°; C12-C13-C14-O15 131°; C13-C14-O16-C17 -178°; C14-O16-C17-N18 79°,0.087
3,C1-C2-N4-C5 176°; C2-N4-C5-C6 -79°; C12-C13-C14-O15 -14°; C13-C14-O16-C17 -179°; C14-O16-C17-N18 80°,0.103
4,C1-C2-N4-C5 180°; C2-N4-C5-C6 64°; C12-C13-C14-O15 157°; C13-C14-O16-C17 -169°; C14-O16-C17-N18 71°,0.118
5,C1-C2-N4-C5 12°; C2-N4-C5-C6 -152°; C12-C13-C14-O15 -106°; C13-C14-O16-C17 -175°; C14-O16-C17-N18 81°,0.121

CC(=O)N[C@@H]1CC[C@H]2CSCC[C@@]2(C(=O)Oc2nnon2)C1

conformer,shape,energy above the lowest (eV)
1,C1-C2-N4-C5 -179°; C2-N4-C5-C6 -158°; C12-C13-C14-O15 -140°; C13-C14-O16-C17 172°; C14-O16-C17-N18 -75°; N4 on C5 equatorial; C9 on C8 equatorial; C12 on C13 axial; C14 on C13 equatorial; C7 on C8 axial; C14 on C13 axial; C22 on C13 equatorial,0.000
2,C1-C2-N4-C5 -177°; C2-N4-C5-C6 -160°; C12-C13-C14-O15 17°; C13-C14-O16-C17 -173°; C14-O16-C17-N18 79°; N4 on C5 equatorial; C9 on C8 equatorial; C12 on C13 axial; C14 on C13 equatorial; C7 on C8 axial; C14 on C13 axial; C22 on C13 equatorial,0.019
3,C1-C2-N4-C5 178°; C2-N4-C5-C6 -92°; C12-C13-C14-O15 18°; C13-C14-O16-C17 -172°; C14-O16-C17-N18 78°; N4 on C5 equatorial; C9 on C8 equatorial; C12 on C13 axial; C14 on C13 equatorial; C7 on C8 axial; C14 on C13 axial; C22 on C13 equatorial,0.046
4,C1-C2-N4-C5 -179°; C2-N4-C5-C6 62°; C12-C13-C14-O15 17°; C13-C14-O16-C17 178°; C14-O16-C17-N18 -78°; N4 on C5 equatorial; C9 on C8 equatorial; C12 on C13 axial; C14 on C13 equatorial; C7 on C8 axial; C14 on C13 axial; C22 on C13 equatorial,0.096
5,C1-C2-N4-C5 -179°; C2-N4-C5-C6 -157°; C12-C13-C14-O15 32°; C13-C14-O16-C17 -176°; C14-O16-C17-N18 -77°,0.222

CC(=O)N[C@@H]1CC[C@H]2CSCC[C@]2(C(=O)Oc2nnon2)C1

conformer,shape,energy above the lowest (eV)
1,C1-C2-N4-C5 178°; C2-N4-C5-C6 -162°; C12-C13-C14-O15 113°; C13-C14-O16-C17 -168°; C14-O16-C17-N18 62°; N4 on C5 equatorial; C9 on C8 equatorial; C12 on C13 equatorial; C14 on C13 axial; C7 on C8 equatorial; C14 on C13 axial; C22 on C13 equatorial,0.000
2,C1-C2-N4-C5 179°; C2-N4-C5-C6 -162°; C12-C13-C14-O15 113°; C13-C14-O16-C17 -169°; C14-O16-C17-N18 62°; N4 on C5 equatorial; C9 on C8 equatorial; C12 on C13 equatorial; C14 on C13 axial; C7 on C8 equatorial; C14 on C13 axial; C22 on C13 equatorial,0.012
3,C1-C2-N4-C5 177°; C2-N4-C5-C6 -76°; C12-C13-C14-O15 117°; C13-C14-O16-C17 172°; C14-O16-C17-N18 -74°; N4 on C5 equatorial; C9 on C8 equatorial; C12 on C13 equatorial; C14 on C13 axial; C7 on C8 equatorial; C14 on C13 axial; C22 on C13 equatorial,0.050
4,C1-C2-N4-C5 13°; C2-N4-C5-C6 -155°; C12-C13-C14-O15 117°; C13-C14-O16-C17 177°; C14-O16-C17-N18 -79°; N4 on C5 equatorial; C9 on C8 equatorial; C12 on C13 equatorial; C14 on C13 axial; C7 on C8 equatorial; C14 on C13 axial; C22 on C13 equatorial,0.111
5,C1-C2-N4-C5 180°; C2-N4-C5-C6 -77°; C12-C13-C14-O15 -82°; C13-C14-O16-C17 -178°; C14-O16-C17-N18 -84°; N4 on C5 equatorial; C9 on C8 equatorial; C12 on C13 equatorial; C14 on C13 axial; C7 on C8 equatorial; C14 on C13 axial; C22 on C13 equatorial,0.142

CC(=O)n1ncnc1N(N)C=O

conformer,shape,energy above the lowest (eV)
1,C1-C2-N4-N5 16°; N7-C8-N9-N10 -134°; C8-N9-N10-H17 144°; C8-N9-C11-O12 -166°; hydrogen bond N10-H···O3 2.19 Å,0.000
2,C1-C2-N4-N5 23°; N7-C8-N9-N10 26°; C8-N9-N10-H17 -44°; C8-N9-C11-O12 -9°,0.065
3,C1-C2-N4-N5 4°; N7-C8-N9-N10 31°; C8-N9-N10-H17 -65°; C8-N9-C11-O12 169°; hydrogen bond N10-H···O12 2.16 Å,0.171
4,C1-C2-N4-N5 -1°; N7-C8-N9-N10 -40°; C8-N9-N10-H17 103°; C8-N9-C11-O12 -172°,0.171

CC#C[C@@H]1NC(=O)[C@@H]1CC#N

conformer,shape,energy above the lowest (eV)
1,C6-C8-C9-C10 -174°,0.000
2,C6-C8-C9-C10 -42°,0.069
3,C6-C8-C9-C10 80°,0.096